Conformers of C=CO[C@@H](/C=C/C(C)=O)c1ccc(N)cc1 (calculated, isolated molecules, atoms numbered as in the SMILES, hydrogens last, ±0.004 eV)

conformer: shape | energy above the lowest (eV)
1: C1-C2-O3-C4 3°; C2-O3-C4-C5 165°; O3-C4-C5-C6 1°; C5-C6-C7-C8 0°; O3-C4-C10-C11 141° | 0.000
2: C1-C2-O3-C4 3°; C2-O3-C4-C5 164°; O3-C4-C5-C6 2°; C5-C6-C7-C8 1°; O3-C4-C10-C11 -40° | 0.003
3: C1-C2-O3-C4 -1°; C2-O3-C4-C5 76°; O3-C4-C5-C6 -134°; C5-C6-C7-C8 1°; O3-C4-C10-C11 151° | 0.030
4: C1-C2-O3-C4 3°; C2-O3-C4-C5 165°; O3-C4-C5-C6 3°; C5-C6-C7-C8 -177°; O3-C4-C10-C11 -37° | 0.055
5: C1-C2-O3-C4 169°; C2-O3-C4-C5 173°; O3-C4-C5-C6 4°; C5-C6-C7-C8 2°; O3-C4-C10-C11 141° | 0.056